Isomers (computed, isolated molecules, 298.15 K, from a machine-learned potential, ±1.2 kJ/mol):

**C4H11NO**

isomer,enthalpy above the lowest of these (kJ/mol)
CC[C@@](C)(N)O,0
CC[C@@H](O)CN,29
C[C@@H](CN)CO,39
NCCCCO,45
C[C@@H](O)N(C)C,68
CO[C@@H](C)CN,80
CN(C)CCO,92
COCCCN,95

**C5H9NOS**

isomer,enthalpy above the lowest of these (kJ/mol)
C/N=C(\CS)[C@@H]1CO1,0
C/N=C(/CS)[C@@H]1CO1,4

**C11H13F3N2O3S**

isomer,enthalpy above the lowest of these (kJ/mol)
CN(C)c1cc(C(F)(F)F)c(/C=N/O)cc1S(C)(=O)=O,0
CN(C)c1cc(C(F)(F)F)c(/C=N\O)cc1S(C)(=O)=O,11

**C16H26N4O**

isomer,enthalpy above the lowest of these (kJ/mol)
C=C[C@@H]1CCCCC[C@@H](C(C)(C)C)[C@H]1/N=N/c1nnco1,0
C=C[C@@H]1CCCCC[C@H](C(C)(C)C)[C@@H]1/N=N/c1nnco1,0